Calculated proton affinities (isolated molecules, 298.15 K, machine-learned potential, ±2 kJ/mol)

COc1ccc2cc(O)oc2c1:

ion formed: atom | proton affinity (kJ/mol)
- C[OH+]c1ccc2cc(O)oc2c1: O | 798
- COc1ccc2cc([OH2+])oc2c1: O | 712

COc1ccc2cc(OC)oc2c1:

- COc1cc2ccc([OH+]C)cc2o1: O | 806
- COc1ccc2cc([OH+]C)oc2c1: O | 756

COc1ccc2cc(S)oc2c1:

- C[OH+]c1ccc2cc(S)oc2c1: O | 791
- COc1ccc2cc([SH2+])oc2c1: S | 788

CS(=O)(=O)c1cc2ccc(Br)cc2o1:

- CS(=O)(=[OH+])c1cc2ccc(Br)cc2o1: O | 812

CS(=O)(=O)c1cc2ccc(C#N)cc2o1:

- CS(=O)(=O)c1cc2ccc(C#[NH+])cc2o1: N | 806
- CS(=O)(=[OH+])c1cc2ccc(C#N)cc2o1: O | 792

CS(=O)(=O)c1cc2ccc(C3CC3)cc2o1:

- CS(=O)(=[OH+])c1cc2ccc(C3CC3)cc2o1: O | 836

CS(=O)(=O)c1cc2ccc(F)cc2o1:

- CS(=O)(=[OH+])c1cc2ccc(F)cc2o1: O | 813

CS(=O)(=O)c1cc2ccc(N)cc2o1:

- CS(=O)(=O)c1cc2ccc([NH3+])cc2o1: N | 859
- CS(=O)(=[OH+])c1cc2ccc(N)cc2o1: O | 844

CS(=O)(=O)c1cc2ccc([N+](=O)[O-])cc2o1:

- CS(=O)(=[OH+])c1cc2ccc([N+](=O)[O-])cc2o1: O | 790

CS(=O)(=O)c1ccc2cc(Br)oc2c1:

- CS(=O)(=[OH+])c1ccc2cc(Br)oc2c1: O | 832

CS(=O)(=O)c1ccc2cc(C(F)(F)F)oc2c1:

- CS(=O)(=[OH+])c1ccc2cc(C(F)(F)F)oc2c1: O | 811

CS(=O)(=O)c1ccc2cc(CO)oc2c1:

- CS(=O)(=[OH+])c1ccc2cc(CO)oc2c1: O | 845
- CS(=O)(=O)c1ccc2cc(C[OH2+])oc2c1: O | 769